Calculated conformers of Cc1cc(C(F)(F)F)c(P(C)C)c(CCO)c1[Si](C)(C)C (isolated molecules, atoms numbered as in the SMILES, hydrogens last, machine-learned potential, ±0.1 kcal/mol):

| conformer | shape | ΔE (kcal/mol) |
| --- | --- | --- |
| 1 | C3-C4-C5-F6 -107°; C4-C9-P10-C11 -27°; C9-C13-C14-C15 -81°; C13-C14-C15-O16 -177°; C14-C15-O16-H36 -70° | 0.00 |
| 2 | C3-C4-C5-F6 -108°; C4-C9-P10-C11 -30°; C9-C13-C14-C15 -73°; C13-C14-C15-O16 -62°; C14-C15-O16-H36 60° | 0.90 |
| 3 | C3-C4-C5-F6 0°; C4-C9-P10-C11 -132°; C9-C13-C14-C15 -100°; C13-C14-C15-O16 174°; C14-C15-O16-H36 58° | 1.28 |
| 4 | C3-C4-C5-F6 -136°; C4-C9-P10-C11 -73°; C9-C13-C14-C15 -83°; C13-C14-C15-O16 -170°; C14-C15-O16-H36 67° | 2.05 |
| 5 | C3-C4-C5-F6 -123°; C4-C9-P10-C11 -130°; C9-C13-C14-C15 -92°; C13-C14-C15-O16 -70°; C14-C15-O16-H36 160° | 2.09 |